**Isomers (computed, gas phase, 298.15 K)**

**C12H16O2 (±0.6 kcal/mol)**

isomer: enthalpy above the lowest of these (kcal/mol)
- CC(C)(CCc1ccccc1)C(=O)O: 0.0
- C[C@H](CCC(=O)O)Cc1ccccc1: 1.0
- C[C@H](CCCc1ccccc1)C(=O)O: 1.4
- CC(=O)OCC[C@H](C)c1ccccc1: 8.1
- COC(=O)CC[C@H](C)c1ccccc1: 10.7

**C9H17NO (±0.2 kcal/mol)**

- CC(=O)N[C@H]1CCCC[C@@H]1C: 0.0
- CC(=O)N[C@H]1CCCC[C@H]1C: 1.0

**C8H6ClNO2 (±0.2 kcal/mol)**

- O=[N+]([O-])/C=C/c1ccc(Cl)cc1: 0.0
- O=[N+]([O-])/C=C\c1ccc(Cl)cc1: 5.5

**C12H19FN2O2 (±0.3 kcal/mol)**

- O=CC1(/C=N/[C@]2(F)CCC[C@H](CCO)N2)CC1: 0.0
- O=CC1(/C=N/[C@]2(F)CCC[C@@H](CCO)N2)CC1: 1.9
- O=CC1(/C=N\[C@]2(F)CCC[C@@H](CCO)N2)CC1: 8.8
- O=CC1(/C=N\[C@]2(F)CCC[C@H](CCO)N2)CC1: 10.6

**C8H9N3O5S2 (±0.3 kcal/mol)**

- CC(=O)[C@H](O)C[C@@H]1O[C@@H]1Sc1snnc1[N+](=O)[O-]: 0.0
- CC(=O)[C@H](O)C[C@H]1O[C@H]1Sc1snnc1[N+](=O)[O-]: 0.4
- CC(=O)[C@H](O)C[C@@H]1O[C@H]1Sc1snnc1[N+](=O)[O-]: 1.5
- CC(=O)[C@H](O)C[C@H]1O[C@@H]1Sc1snnc1[N+](=O)[O-]: 1.7

**C5H9BrN2O4S (±0.2 kcal/mol)**

- C[C@]1([N+](=O)[O-])O[C@@H](Br)[C@@H](NO)CS1: 0.0
- C[C@]1([N+](=O)[O-])O[C@H](Br)[C@@H](NO)CS1: 0.5
- C[C@]1([N+](=O)[O-])O[C@H](Br)[C@H](NO)CS1: 0.5

**C5H8BFO4 (±0.5 kcal/mol)**

- O=C1OC[C@H](B(O)O)[C@H]1CF: 0.0
- O=C(CCF)C(=O)CB(O)O: 12.2

**C10H12ClN5O2S (±0.8 kcal/mol)**

- N#C[C@H]1N[C@@H](Cl)CCN1C(=O)Nc1csc(CO)n1: 0.0
- C[C@H](N(N)c1cccc2nncc(Cl)c12)S(N)(=O)=O: 48.2